Relaxed molecules, computed positions (Å). Atoms in the order of the SMILES, hydrogens last

atom	x (Å)	y (Å)	z (Å)
O1	3.139	-0.173	0.312
C2	2.825	0.509	1.524
C3	1.850	-0.247	2.365
C4	0.536	0.003	2.407
O5	-0.350	-0.769	3.105
C6	-0.191	1.091	1.670
C7	-0.643	0.609	0.312
C8	0.050	0.984	-0.837
C9	-0.324	0.500	-2.086
C10	-1.401	-0.371	-2.187
C11	-1.844	-0.881	-3.525
F12	-2.918	-0.217	-3.977
F13	-0.892	-0.761	-4.453
F14	-2.189	-2.174	-3.470
C15	-2.108	-0.749	-1.048
C16	-1.728	-0.262	0.192
H17	2.307	-0.419	-0.100
H18	2.455	1.514	1.309
H19	3.775	0.616	2.043
H20	2.232	-1.107	2.905
H21	0.124	-1.508	3.496
H22	-1.052	1.383	2.270
H23	0.448	1.962	1.556
H24	0.891	1.662	-0.760
H25	0.220	0.794	-2.970
H26	-2.946	-1.426	-1.135
H27	-2.267	-0.563	1.080

SMILES: OC/C=C(/O)Cc1ccc(C(F)(F)F)cc1

atom	x (Å)	y (Å)	z (Å)
C1	-3.442	-2.088	2.468
C2	-2.941	-2.229	1.243
C3	-1.906	-1.317	0.669
C4	-2.527	-0.359	-0.346
C5	-3.225	0.808	0.321
C6	-4.402	1.393	-0.409
O7	-2.832	1.257	1.377
O8	-0.936	-2.146	0.032
C9	0.268	-1.584	-0.248
C10	0.685	-0.342	0.036
C11	2.013	0.179	-0.306
C12	2.462	1.351	0.307
C13	3.714	1.885	0.034
C14	4.567	1.259	-0.872
N15	5.807	1.820	-1.198
C16	4.124	0.095	-1.504
C17	2.872	-0.429	-1.230
H18	-3.086	-1.309	3.129
H19	-4.220	-2.741	2.835
H20	-3.300	-3.008	0.580
H21	-1.441	-0.745	1.471
H22	-3.215	-0.895	-1.000
H23	-1.742	0.060	-0.982
H24	-4.122	1.637	-1.435
H25	-5.196	0.647	-0.462
H26	-4.761	2.280	0.104
H27	0.899	-2.301	-0.752
H28	0.040	0.342	0.571
H29	1.819	1.851	1.020
H30	4.031	2.795	0.528
H31	6.485	1.149	-1.518
H32	6.193	2.403	-0.475
H33	4.762	-0.392	-2.232
H34	2.557	-1.320	-1.757

SMILES: C=C[C@H](CC(C)=O)O/C=C/c1ccc(N)cc1

atom	x (Å)	y (Å)	z (Å)
C1	-1.268	0.310	-3.605
C2	-1.397	0.010	-2.111
C3	-1.942	-1.409	-1.947
C4	-2.361	1.012	-1.474
C5	0.004	0.076	-1.464
C6	-0.014	0.065	0.050
O7	1.321	-0.147	0.469
C8	1.561	-0.139	1.811
C9	0.583	0.065	2.779
C10	0.945	0.053	4.127
C11	2.260	-0.162	4.509
C12	3.229	-0.368	3.528
C13	2.887	-0.356	2.187
N14	0.653	1.361	-1.847
O15	1.637	1.221	-2.532
H16	-2.227	0.141	-4.096
H17	-0.525	-0.339	-4.072
H18	-0.976	1.344	-3.784
H19	-2.055	-1.690	-0.901
H20	-2.924	-1.480	-2.416
H21	-1.286	-2.136	-2.427
H22	-3.312	0.991	-2.009
H23	-2.567	0.766	-0.432
H24	-1.966	2.025	-1.519
H25	0.627	-0.742	-1.838
H26	-0.661	-0.730	0.428
H27	-0.379	1.026	0.422
H28	-0.447	0.235	2.508
H29	0.182	0.214	4.875
H30	2.530	-0.171	5.555
H31	4.259	-0.536	3.812
H32	3.625	-0.511	1.414

SMILES: CC(C)(C)[C@H](COc1ccccc1)N=O

atom	x (Å)	y (Å)	z (Å)
C1	1.488	0.521	4.065
C2	1.900	0.426	2.936
C3	2.380	0.272	1.563
C4	2.136	-1.133	1.010
C5	0.659	-1.511	1.011
C6	0.442	-2.922	0.519
O7	1.308	-3.631	0.065
C8	-0.194	-0.577	0.182
C9	-1.086	0.316	0.781
C10	-1.844	1.189	0.018
C11	-1.726	1.186	-1.372
O12	-2.510	2.075	-2.034
C13	-2.395	2.107	-3.444
C14	-0.844	0.302	-1.989
C15	-0.088	-0.569	-1.205
H16	1.139	0.619	5.062
H17	1.880	1.009	0.931
H18	3.446	0.497	1.532
H19	2.692	-1.865	1.597
H20	2.521	-1.186	-0.009
H21	0.279	-1.480	2.038
H22	-0.602	-3.277	0.579
H23	-1.175	0.334	1.859
H24	-2.531	1.884	0.478
H25	-2.666	1.147	-3.885
H26	-1.382	2.373	-3.750
H27	-3.087	2.869	-3.782
H28	-0.736	0.277	-3.061
H29	0.593	-1.254	-1.696

SMILES: C#CCC[C@H](C=O)c1ccc(OC)cc1

atom	x (Å)	y (Å)	z (Å)
C1	2.703	-2.402	-1.100
C2	1.296	-2.814	-0.650
C3	0.257	-2.248	-1.569
C4	-0.742	-1.458	-1.177
C5	-0.963	-1.026	0.245
C6	-0.982	0.488	0.353
C7	0.155	1.235	0.044
C8	0.151	2.619	0.131
C9	-1.001	3.301	0.533
N10	-1.025	4.700	0.562
C11	-2.140	2.561	0.845
C12	-2.124	1.174	0.755
C13	0.058	-1.622	1.172
C14	1.056	-2.413	0.774
H15	3.462	-2.852	-0.459
H16	2.811	-1.319	-1.051
H17	2.890	-2.719	-2.126
H18	1.248	-3.908	-0.711
H19	0.351	-2.498	-2.620
H20	-1.443	-1.073	-1.908
H21	-1.956	-1.370	0.560
H22	1.057	0.723	-0.267
H23	1.043	3.180	-0.118
H24	-0.120	5.120	0.698
H25	-1.700	5.084	1.201
H26	-3.043	3.073	1.154
H27	-3.019	0.617	1.002
H28	-0.036	-1.364	2.219
H29	1.757	-2.791	1.509

SMILES: C[C@@H]1C=C[C@H](c2ccc(N)cc2)C=C1

atom	x (Å)	y (Å)	z (Å)
Cl1	4.014	-1.968	-0.193
C2	2.433	-1.266	-0.227
C3	2.267	0.060	0.160
C4	0.999	0.619	0.130
C5	-0.099	-0.136	-0.284
C6	-1.470	0.468	-0.289
C7	-1.990	0.945	1.093
O8	-2.031	2.356	0.978
O9	-2.407	2.501	-0.401
O10	-1.412	1.683	-1.042
C11	0.089	-1.457	-0.673
C12	1.356	-2.034	-0.643
H13	3.123	0.637	0.475
H14	0.857	1.653	0.415
H15	-2.192	-0.213	-0.740
H16	-2.985	0.544	1.289
H17	-1.308	0.713	1.906
H18	-0.754	-2.045	-1.008
H19	1.508	-3.059	-0.947

SMILES: Clc1ccc([C@H]2COOO2)cc1